Computed positions (Å) and forces (eV/Å, ±0.009), one bond to hydrogen stretched or pressed. Atoms in the order of the SMILES, hydrogens last

molecule,bond,relaxed length (Å),length (Å),"force on H, away from its neighbour (eV/Å)",energy above the relaxed shape (eV)
CC(=O)CCSC(=O)CF,C9–H18,1.089,1.198,-2.670,0.163
C=CC[C@@H](Cl)CC[S@](C)=O,C7–H19,1.092,1.201,-2.569,0.155

# CC(=O)CCSC(=O)CF

Positions:
C1 -2.184 1.099 -1.907
C2 -1.668 1.163 -0.495
O3 -1.520 2.211 0.092
C4 -1.348 -0.165 0.161
C5 -0.540 -0.013 1.433
S6 1.140 0.579 1.122
C7 1.851 -0.966 0.678
O8 1.255 -2.016 0.622
C9 3.330 -0.920 0.352
F10 3.836 0.356 0.443
H11 -1.362 0.820 -2.567
H12 -2.951 0.331 -2.003
H13 -2.576 2.066 -2.207
H14 -2.306 -0.646 0.387
H15 -0.843 -0.821 -0.548
H16 -0.460 -0.961 1.960
H17 -0.985 0.736 2.084
H18 3.488 -1.331 -0.762
H19 3.856 -1.563 1.057

Forces:
C1 -0.013 0.008 0.014
C2 -0.007 -0.015 -0.027
O3 0.004 0.015 0.014
C4 0.000 0.019 0.020
C5 0.005 0.014 0.015
S6 -0.011 -0.002 0.003
C7 0.049 0.005 -0.112
O8 -0.031 -0.034 0.024
C9 0.342 -0.713 -2.253
F10 -0.040 -0.152 -0.052
H11 0.004 -0.003 -0.012
H12 0.003 0.005 -0.004
H13 0.008 -0.014 0.007
H14 -0.001 -0.003 -0.001
H15 0.012 -0.011 -0.013
H16 -0.002 0.003 -0.004
H17 0.003 -0.011 -0.007
H18 -0.355 0.907 2.486
H19 0.030 -0.017 -0.099

# C=CC[C@@H](Cl)CC[S@](C)=O

Positions:
C1 3.035 -1.274 -1.472
C2 1.905 -1.907 -1.161
C3 1.414 -2.114 0.238
C4 0.069 -1.437 0.477
Cl5 -0.538 -1.929 2.101
C6 0.144 0.075 0.391
C7 -1.201 0.753 0.581
S8 -1.024 2.517 0.246
C9 -2.765 2.919 0.422
O10 -0.699 2.639 -1.196
H11 3.674 -0.862 -0.703
H12 3.350 -1.156 -2.498
H13 1.284 -2.306 -1.958
H14 1.296 -3.180 0.437
H15 2.139 -1.725 0.955
H16 -0.673 -1.818 -0.225
H17 0.857 0.437 1.135
H18 0.535 0.334 -0.595
H19 -2.015 0.336 -0.198
H20 -1.575 0.638 1.599
H21 -2.868 3.977 0.198
H22 -3.334 2.326 -0.292
H23 -3.082 2.721 1.445

Forces:
C1 -0.015 -0.015 0.004
C2 -0.011 -0.001 -0.023
C3 0.002 0.002 0.017
C4 -0.012 0.002 -0.010
Cl5 0.004 0.004 -0.004
C6 -0.070 -0.051 -0.070
C7 -1.553 -0.747 -1.532
S8 -0.078 -0.104 -0.083
C9 0.016 0.024 0.008
O10 0.014 0.029 0.025
H11 0.009 0.005 0.007
H12 0.002 0.005 -0.012
H13 0.010 0.008 0.014
H14 0.004 -0.005 0.002
H15 0.004 -0.002 0.000
H16 0.006 0.009 0.004
H17 -0.012 0.012 0.013
H18 -0.001 -0.001 0.009
H19 1.748 0.870 1.670
H20 -0.065 -0.039 -0.042
H21 -0.004 0.009 0.001
H22 0.009 -0.006 0.002
H23 -0.004 -0.008 -0.001